Bond dissociation enthalpy by substituent (computed, gas phase, 298.15 K, from a machine-learned potential, ±2 kJ/mol)

substituent	molecule	product	bond dissociation enthalpy (kJ/mol)
ethynyl	C#CCNC(=O)C(N)C(C)=O	C#C[CH]NC(=O)C(N)C(C)=O + [H]	342
carboxy	CC(=O)C(N)C(=O)NCC(=O)O	CC(=O)C(N)C(=O)N[CH]C(=O)O + [H]	352
methoxycarbonyl	COC(=O)CNC(=O)C(N)C(C)=O	COC(=O)[CH]NC(=O)C(N)C(C)=O + [H]	354
aminomethyl	CC(=O)C(N)C(=O)NCCN	CC(=O)C(N)C(=O)N[CH]CN + [H]	385
bromo	CC(=O)C(N)C(=O)NCBr	CC(=O)C(N)C(=O)N[CH]Br + [H]	400

substituent	molecule	product	bond dissociation enthalpy (kJ/mol)
H	CCC(C)N	CCC(C)[NH] + [H]	420
phenyl	CCC(N)Cc1ccccc1	CCC([NH])Cc1ccccc1 + [H]	422
ethynyl	C#CCC(N)CC	C#CCC([NH])CC + [H]	424
hydroxymethyl	CCC(N)CCO	CCC([NH])CCO + [H]	424
trifluoromethyl	CCC(N)CC(F)(F)F	CCC([NH])CC(F)(F)F + [H]	427